Isomers (calculated, isolated molecules, 298.15 K):

C12H13N3O2 (±0.03 eV)

| isomer | relative enthalpy (eV) |
| --- | --- |
| OCc1cn(Cc2ccc3c(c2)CCO3)nn1 | 1.921 |
| CC(=O)N(CCO)c1ccc2ncncc2c1 | 0.239 |
| COC(=O)Nc1ccnc(Cc2ccc[nH]2)c1 | 0.000 |

C5H7N (±0.007 eV)

| isomer | relative enthalpy (eV) |
| --- | --- |
| CC#C/C=C/N | 0.115 |
| CC#C/C=C\N | 0.000 |

C12H14O4 (±0.011 eV)

| isomer | relative enthalpy (eV) |
| --- | --- |
| O=C(/C=C\[C@H](O)CCO)Oc1ccccc1 | 0.040 |
| O=C(/C=C/[C@H](O)CCO)Oc1ccccc1 | 0.000 |

C10H14 (±0.009 eV)

| isomer | relative enthalpy (eV) |
| --- | --- |
| C#CC/C=C\[C@H]1C[C@H]1CC | 0.076 |
| C#CC/C=C\[C@H]1C[C@@H]1CC | 0.037 |
| C#CC/C=C/[C@H]1C[C@@H]1CC | 0.019 |
| C#CC/C=C/[C@H]1C[C@H]1CC | 0.000 |